Vibrations (calculated, gas phase, harmonic)

**C=CO[C@H](/C=C\B(O)O)C(C)C, C8H15BO3**

Harmonic vibrations (cm^-1): 27, 49, 69, 91, 119, 157, 188, 195, 236, 254, 267, 287, 326, 344, 404, 439, 474, 518, 519, 584, 605, 644, 685, 715, 778, 780, 840, 864, 933, 961, 970, 990, 996, 1012, 1016, 1031, 1040, 1050, 1133, 1177, 1219, 1239, 1250, 1316, 1330, 1335, 1356, 1376, 1388, 1408, 1423, 1427, 1452, 1460, 1496, 1502, 1511, 1522, 1677, 1678, 3034, 3035, 3040, 3094, 3104, 3107, 3110, 3118, 3127, 3144, 3177, 3201, 3274, 3847, 3895
Zero-point energy: 601 kJ/mol
Entropy at 298.15 K (vibrations below 60 cm^-1 counted as 60): 486.5 J/(mol K)
Rotational constants (GHz): 1.072, 0.700, 0.510

**C=CO[C@H](/C=C/B(O)O)C1CCC1, C9H15BO3**

Harmonic vibrations (cm^-1): 19, 45, 62, 75, 103, 105, 122, 181, 194, 238, 266, 285, 348, 394, 470, 499, 547, 561, 578, 598, 645, 693, 712, 773, 790, 829, 838, 861, 908, 939, 942, 969, 981, 992, 1012, 1016, 1018, 1036, 1047, 1112, 1135, 1163, 1203, 1232, 1238, 1256, 1262, 1262, 1276, 1284, 1315, 1339, 1351, 1369, 1379, 1393, 1432, 1449, 1484, 1491, 1519, 1679, 1693, 3020, 3066, 3067, 3069, 3074, 3110, 3118, 3126, 3129, 3140, 3182, 3202, 3278, 3854, 3892
Zero-point energy: 618 kJ/mol
Entropy at 298.15 K (vibrations below 60 cm^-1 counted as 60): 499.8 J/(mol K)
Rotational constants (GHz): 1.036, 0.428, 0.342

**C=CO[C@H](/C=C\B(O)O)C1CCC1, C9H15BO3**

Harmonic vibrations (cm^-1): 30, 62, 69, 90, 114, 124, 137, 169, 210, 242, 299, 330, 391, 403, 430, 521, 530, 554, 589, 634, 659, 712, 714, 726, 789, 821, 836, 842, 914, 918, 937, 964, 976, 994, 1001, 1004, 1031, 1039, 1047, 1087, 1119, 1188, 1200, 1208, 1235, 1244, 1258, 1264, 1274, 1293, 1308, 1319, 1357, 1378, 1400, 1404, 1443, 1448, 1483, 1491, 1518, 1672, 1684, 3009, 3048, 3054, 3070, 3073, 3118, 3124, 3125, 3136, 3149, 3177, 3204, 3272, 3846, 3865
Zero-point energy: 618 kJ/mol
Entropy at 298.15 K (vibrations below 60 cm^-1 counted as 60): 488.6 J/(mol K)
Rotational constants (GHz): 1.178, 0.541, 0.461

**C=CO[C@H](/C=C/B(O)O)CCl, C6H10BClO3**

Harmonic vibrations (cm^-1): 29, 58, 67, 107, 120, 129, 157, 182, 250, 272, 339, 392, 447, 483, 512, 564, 596, 635, 664, 708, 790, 837, 843, 847, 862, 971, 987, 1000, 1014, 1026, 1034, 1082, 1124, 1189, 1233, 1240, 1289, 1330, 1353, 1367, 1372, 1399, 1432, 1446, 1493, 1679, 1694, 3029, 3100, 3138, 3169, 3171, 3179, 3208, 3274, 3862, 3899
Zero-point energy: 429 kJ/mol
Entropy at 298.15 K (vibrations below 60 cm^-1 counted as 60): 468.9 J/(mol K)
Rotational constants (GHz): 0.960, 0.579, 0.399

**C=CO[C@H](/C=C\B(O)O)CCl, C6H10BClO3**

Harmonic vibrations (cm^-1): 25, 51, 68, 108, 110, 160, 176, 205, 272, 316, 340, 381, 431, 465, 515, 576, 604, 626, 686, 714, 758, 785, 799, 855, 886, 971, 990, 1014, 1021, 1026, 1043, 1056, 1130, 1173, 1234, 1257, 1283, 1316, 1355, 1358, 1384, 1428, 1452, 1454, 1493, 1679, 1683, 3094, 3104, 3115, 3140, 3165, 3177, 3209, 3274, 3850, 3896
Zero-point energy: 429 kJ/mol
Entropy at 298.15 K (vibrations below 60 cm^-1 counted as 60): 462.3 J/(mol K)
Rotational constants (GHz): 1.035, 0.758, 0.515

**C=CO[C@H](/C=C/B(O)O)N(C)C, C7H14BNO3**

Harmonic vibrations (cm^-1): 31, 50, 71, 83, 90, 115, 138, 175, 222, 233, 248, 275, 321, 332, 406, 440, 477, 516, 530, 562, 580, 629, 698, 709, 825, 838, 844, 904, 941, 970, 1005, 1019, 1029, 1033, 1072, 1076, 1123, 1134, 1185, 1218, 1234, 1236, 1325, 1335, 1342, 1367, 1391, 1397, 1431, 1442, 1444, 1474, 1489, 1503, 1513, 1529, 1688, 1700, 2995, 2997, 3001, 3083, 3091, 3123, 3137, 3144, 3147, 3162, 3174, 3274, 3864, 3896
Zero-point energy: 569 kJ/mol
Entropy at 298.15 K (vibrations below 60 cm^-1 counted as 60): 498.2 J/(mol K)
Rotational constants (GHz): 1.164, 0.532, 0.403